## Conformers, calculated (gas phase, atoms numbered as in the SMILES, hydrogens last, machine-learned potential, ±0.4 kJ/mol)

### CC(=O)N[C@H](c1cc(/N=C/c2ccccn2)c(CO)[nH]1)[N+](=O)[O-]

| conformer | shape | relative energy (kJ/mol) |
| --- | --- | --- |
| 1 | C1-C2-N4-C5 -168°; C2-N4-C5-C6 -165°; N4-C5-C6-C7 13°; C7-C8-N9-C10 -7°; N9-C10-C11-C12 1°; hydrogen bond O19-H···N9 2.02 Å; hydrogen bond N20-H···O22 2.21 Å | 0.00 |
| 2 | C1-C2-N4-C5 -167°; C2-N4-C5-C6 -164°; N4-C5-C6-C7 17°; C7-C8-N9-C10 -3°; N9-C10-C11-C12 1°; hydrogen bond N20-H···O23 2.23 Å | 0.65 |
| 3 | C1-C2-N4-C5 179°; C2-N4-C5-C6 -80°; N4-C5-C6-C7 -108°; C7-C8-N9-C10 5°; N9-C10-C11-C12 1°; hydrogen bond N20-H···O3 2.17 Å | 10.16 |
| 4 | C1-C2-N4-C5 -180°; C2-N4-C5-C6 -80°; N4-C5-C6-C7 -110°; C7-C8-N9-C10 4°; N9-C10-C11-C12 1°; hydrogen bond N20-H···O3 2.16 Å | 10.24 |
| 5 | C1-C2-N4-C5 178°; C2-N4-C5-C6 -79°; N4-C5-C6-C7 -109°; C7-C8-N9-C10 -5°; N9-C10-C11-C12 -2°; hydrogen bond N20-H···O3 2.15 Å | 10.40 |

### CC(=O)N[C@H](c1cc(/N=C\c2ccccn2)c(CO)[nH]1)[N+](=O)[O-]

| conformer | shape | relative energy (kJ/mol) |
| --- | --- | --- |
| 1 | C1-C2-N4-C5 -168°; C2-N4-C5-C6 -168°; N4-C5-C6-C7 13°; C7-C8-N9-C10 -131°; N9-C10-C11-C12 37°; hydrogen bond N20-H···O22 2.30 Å | 0.00 |
| 2 | C1-C2-N4-C5 -170°; C2-N4-C5-C6 -176°; N4-C5-C6-C7 -49°; C7-C8-N9-C10 -75°; N9-C10-C11-C12 124°; hydrogen bond O19-H···N16 2.00 Å | 2.93 |
| 3 | C1-C2-N4-C5 -169°; C2-N4-C5-C6 -175°; N4-C5-C6-C7 -39°; C7-C8-N9-C10 -42°; N9-C10-C11-C12 -40° | 4.51 |
| 4 | C1-C2-N4-C5 -168°; C2-N4-C5-C6 -167°; N4-C5-C6-C7 11°; C7-C8-N9-C10 -56°; N9-C10-C11-C12 -38°; hydrogen bond N20-H···O22 2.24 Å | 4.97 |
| 5 | C1-C2-N4-C5 165°; C2-N4-C5-C6 72°; N4-C5-C6-C7 124°; C7-C8-N9-C10 -127°; N9-C10-C11-C12 39°; hydrogen bond N20-H···O3 1.98 Å | 7.73 |

### CC(=O)N[C@H](c1ccc(C)nn1)c1ncc(NN)cc1C(N)=O

| conformer | shape | relative energy (kJ/mol) |
| --- | --- | --- |
| 1 | C1-C2-N4-C5 -177°; C2-N4-C5-C6 -170°; N4-C5-C6-C7 176°; N4-C5-C13-N14 56°; C15-C16-N17-N18 -25°; hydrogen bond N22-H···O3 1.85 Å | 0.00 |
| 2 | C1-C2-N4-C5 -177°; C2-N4-C5-C6 -78°; N4-C5-C6-C7 -13°; N4-C5-C13-N14 43°; C15-C16-N17-N18 -24°; hydrogen bond N22-H···N12 1.93 Å | 5.78 |
| 3 | C1-C2-N4-C5 179°; C2-N4-C5-C6 -91°; N4-C5-C6-C7 66°; N4-C5-C13-N14 -115°; C15-C16-N17-N18 157°; hydrogen bond N4-H···O23 1.92 Å | 14.08 |
| 4 | C1-C2-N4-C5 -167°; C2-N4-C5-C6 -161°; N4-C5-C6-C7 125°; N4-C5-C13-N14 -155°; C15-C16-N17-N18 157°; hydrogen bond N22-H···N12 2.02 Å | 16.64 |
| 5 | C1-C2-N4-C5 -172°; C2-N4-C5-C6 -161°; N4-C5-C6-C7 -70°; N4-C5-C13-N14 52°; C15-C16-N17-N18 -25°; hydrogen bond N22-H···O3 1.89 Å | 18.54 |

### CC(=O)N[C@H](c1ccccc1)[C@H]1C[C@H]1/C=N/O

| conformer | shape | relative energy (kJ/mol) |
| --- | --- | --- |
| 1 | C1-C2-N4-C5 -169°; C2-N4-C5-C6 -91°; N4-C5-C6-C7 135°; N4-C5-C12-C13 -138°; C13-C14-C15-N16 -150° | 0.00 |
| 2 | C1-C2-N4-C5 178°; C2-N4-C5-C6 -161°; N4-C5-C6-C7 -68°; N4-C5-C12-C13 -174°; C13-C14-C15-N16 -5° | 0.83 |
| 3 | C1-C2-N4-C5 -178°; C2-N4-C5-C6 -107°; N4-C5-C6-C7 159°; N4-C5-C12-C13 -14°; C13-C14-C15-N16 -1°; hydrogen bond N4-H···N16 2.09 Å | 1.21 |
| 4 | C1-C2-N4-C5 -180°; C2-N4-C5-C6 82°; N4-C5-C6-C7 -61°; N4-C5-C12-C13 -141°; C13-C14-C15-N16 2° | 2.36 |

### CC(=O)N[C@H](c1ccccc1)[C@H]1C[C@@H]1/C=N/O

| conformer | shape | relative energy (kJ/mol) |
| --- | --- | --- |
| 1 | C1-C2-N4-C5 172°; C2-N4-C5-C6 -134°; N4-C5-C6-C7 -112°; N4-C5-C12-C13 -38°; C13-C14-C15-N16 -81° | 0.00 |
| 2 | C1-C2-N4-C5 175°; C2-N4-C5-C6 -142°; N4-C5-C6-C7 104°; N4-C5-C12-C13 -150°; C13-C14-C15-N16 -65° | 0.05 |
| 3 | C1-C2-N4-C5 171°; C2-N4-C5-C6 -133°; N4-C5-C6-C7 -110°; N4-C5-C12-C13 -39°; C13-C14-C15-N16 -80° | 0.20 |
| 4 | C1-C2-N4-C5 -179°; C2-N4-C5-C6 -80°; N4-C5-C6-C7 -64°; N4-C5-C12-C13 -147°; C13-C14-C15-N16 149° | 2.28 |
| 5 | C1-C2-N4-C5 -177°; C2-N4-C5-C6 -81°; N4-C5-C6-C7 147°; N4-C5-C12-C13 82°; C13-C14-C15-N16 -69° | 3.44 |

### CC(=O)N[C@H](c1ccccc1)[C@H]1C[C@@H]1/C=N\O

| conformer | shape | relative energy (kJ/mol) |
| --- | --- | --- |
| 1 | C1-C2-N4-C5 171°; C2-N4-C5-C6 -136°; N4-C5-C6-C7 100°; N4-C5-C12-C13 -38°; C13-C14-C15-N16 164° | 0.00 |
| 2 | C1-C2-N4-C5 -170°; C2-N4-C5-C6 -137°; N4-C5-C6-C7 -140°; N4-C5-C12-C13 -139°; C13-C14-C15-N16 166° | 3.52 |
| 3 | C1-C2-N4-C5 -172°; C2-N4-C5-C6 -74°; N4-C5-C6-C7 -40°; N4-C5-C12-C13 -138°; C13-C14-C15-N16 -162°; hydrogen bond N4-H···O17 2.29 Å | 3.54 |